Interaction energies, computed (isolated molecules, molecules kept rigid in the shapes that they have in contact, zero with the same shapes far apart, ±0.1 kcal/mol)

**FC[SiH3] and Cl, F···Cl**

| distance (Å) | energy (kcal/mol) |
| --- | --- |
| 2.79 | -1.0 |
| 2.99 | -3.5 |
| 3.19 | -4.1 |
| 3.39 | -3.8 |
| 3.59 | -3.2 |
| 3.89 | -2.4 |
| 4.19 | -1.7 |
| 4.69 | -1.0 |
| 5.19 | -0.6 |
| 6.19 | -0.3 |
| 7.19 | -0.1 |
| 9.19 | 0.0 |

**[C-]#[N+]CC=C and CC=O, C···C**

| distance (Å) | energy (kcal/mol) |
| --- | --- |
| 2.89 | -3.0 |
| 3.09 | -4.8 |
| 3.29 | -5.3 |
| 3.49 | -5.0 |
| 3.69 | -4.5 |
| 3.99 | -3.6 |
| 4.29 | -2.9 |
| 4.79 | -1.9 |
| 5.29 | -1.3 |
| 6.29 | -0.7 |
| 7.29 | -0.4 |
| 9.29 | -0.2 |